## Calculated geometry (isolated molecules, Å, at the energy minimum)

22
C6H10N2O4
H 2.0453 2.0526 -1.0071
O -0.4228 0.3454 1.3841
C 1.7779 1.1486 1.4060
H -0.9540 -3.0116 -1.6961
O -2.4411 -2.3897 0.6749
C -1.7458 0.2848 0.7954
H 1.7406 2.0653 2.0001
C -1.9434 -2.5572 -1.6606
H -2.3564 -0.1905 1.5524
H 3.7714 1.8495 -1.2078
H -2.0649 1.3008 0.5871
H -2.0506 -1.8916 -2.5144
O 4.0886 0.7753 1.0182
C 3.0491 1.2135 0.5672
H 1.8799 0.3214 2.1006
C 0.4616 1.0555 0.6835
H -1.4256 -0.0905 -1.2288
C -2.0899 -1.8370 -0.3460
N 2.9506 1.8284 -0.6311
N -1.7848 -0.4974 -0.3844
O 0.1984 1.5729 -0.3820
H -2.6840 -3.3485 -1.7112

Structure: CC(=O)NCOC(=O)CC(N)=O

19
C5H9NO4
C 2.9250 -0.0362 -1.2396
C 0.2130 -0.8594 1.2267
O -1.7534 -0.8519 -0.5302
O -0.7809 0.1958 1.2070
N 1.0640 -0.8326 0.0955
H 2.3875 0.6318 -1.9122
C -1.7125 0.0564 0.2685
H 2.9679 -1.0209 -1.7015
C -2.7286 1.1683 0.2955
H -0.3089 -1.8090 1.2822
C 2.2165 -0.0821 0.0890
H 0.7982 -0.6603 2.1153
O -3.6891 0.9916 -0.7071
H 0.7057 -1.1996 -0.7682
H -2.1983 2.1142 0.1663
H 3.9278 0.3470 -1.0884
H -3.1921 1.1832 1.2843
H -3.4590 0.1742 -1.1637
O 2.6172 0.4897 1.0804

Structure: CC(=O)NCOC(=O)CO